**Heats of reaction (calculated, isolated molecules, 298.15 K, machine-learned potential, ±4 kJ/mol)**

reaction: reaction enthalpy (kJ/mol); Gibbs energy of reaction (kJ/mol); log10 K
COC(=O)c1cccc(NC(=O)C[N+](=O)[O-])c1 + ClCl (chlorine) ⇌ COC(=O)c1cc(Cl)cc(NC(=O)C[N+](=O)[O-])c1 + Cl (hydrogen chloride): -119.2; -116.8; 20.5